## Reaction enthalpies from bond strengths, calculated (gas phase, 298.15 K, bond dissociation enthalpies in kJ/mol, machine-learned potential, ±3 kJ/mol)

CC(C)CNS(=O)(=O)Cc1ccccc1 + BrBr -> CC(Br)CNS(=O)(=O)Cc1ccccc1 + CBr
Broken: C-C in CC(C)CNS(=O)(=O)Cc1ccccc1 373, Br-Br in BrBr 192
Formed: C-Br in CC(Br)CNS(=O)(=O)Cc1ccccc1 305, C-Br in CBr 294
ΔH = 565 - 599 = -34 kJ/mol